# Conformers, computed (isolated molecules, atoms numbered as in the SMILES, hydrogens last, ±0.4 kJ/mol)

## O=C(O)[C@@H]1C=COC1

conformer: shape | ΔE (kJ/mol)
- 1: O1-C2-O3-H9 -1°; O1-C2-C4-C5 111° | 0.0
- 2: O1-C2-O3-H9 0°; O1-C2-C4-C5 -11° | 5.7
- 3: O1-C2-O3-H9 178°; O1-C2-C4-C5 -156° | 14.2
- 4: O1-C2-O3-H9 -177°; O1-C2-C4-C5 15° | 30.1

## O=C(O)C[C@@H]1C=COC1

- 1: O1-C2-O3-H10 0°; O1-C2-C4-C5 -1°; C2-C4-C5-C6 -179° | 0.0
- 2: O1-C2-O3-H10 0°; O1-C2-C4-C5 -2°; C2-C4-C5-C6 178° | 1.2
- 3: O1-C2-O3-H10 0°; O1-C2-C4-C5 -8°; C2-C4-C5-C6 -67° | 1.9
- 4: O1-C2-O3-H10 0°; O1-C2-C4-C5 125°; C2-C4-C5-C6 -62° | 6.5
- 5: O1-C2-O3-H10 0°; O1-C2-C4-C5 147°; C2-C4-C5-C6 -169° | 7.6

## O=C[C@@H]1C=COC1

- 1: O1-C2-C3-C4 123° | 0.0
- 2: O1-C2-C3-C4 -15° | 7.1

## OC[C@@H]1C=COC1

- 1: H8-O1-C2-C3 -50°; O1-C2-C3-C4 59° | 0.0
- 2: H8-O1-C2-C3 -178°; O1-C2-C3-C4 177° | 5.4
- 3: H8-O1-C2-C3 67°; O1-C2-C3-C4 -63° | 5.6
- 4: H8-O1-C2-C3 176°; O1-C2-C3-C4 -65° | 7.1
- 5: H8-O1-C2-C3 -74°; O1-C2-C3-C4 180° | 9.0

## OCC[C@@H]1C=COC1

- 1: H9-O1-C2-C3 180°; O1-C2-C3-C4 -62°; C2-C3-C4-C5 -172° | 0.0
- 2: H9-O1-C2-C3 -65°; O1-C2-C3-C4 -60°; C2-C3-C4-C5 -66° | 1.1
- 3: H9-O1-C2-C3 178°; O1-C2-C3-C4 176°; C2-C3-C4-C5 55° | 3.3
- 4: H9-O1-C2-C3 -179°; O1-C2-C3-C4 178°; C2-C3-C4-C5 -180° | 3.5
- 5: H9-O1-C2-C3 57°; O1-C2-C3-C4 63°; C2-C3-C4-C5 -73° | 3.6

## BrC1CCOCC1

- 1: Br1 on C2 equatorial | 0.0
- 2: Br1 on C2 axial | 1.0
- 3: differs in other angles | 26.0
- 4: differs in other angles | 31.3